Relaxed molecules: computed positions (Å); atoms in no particular order

atom x y z
F1 -2.392 -0.309 -0.104
C2 -1.785 0.634 -0.837
C3 1.735 -1.327 0.544
F4 -1.351 0.010 -1.944
S5 1.047 1.377 1.762
C6 0.306 0.644 0.480
H7 2.692 -0.824 0.410
N8 -0.744 1.294 -0.172
H9 -1.024 2.139 0.298
H10 1.751 -2.289 0.042
H11 0.238 -0.860 -0.877
N12 0.655 -0.545 -0.020
H13 1.573 -1.471 1.609
F14 -2.701 1.525 -1.191

Bonds of each atom but hydrogen, with their lengths:
F1: C2 1.340
C2: F1 1.340, F4 1.343, N8 1.401, F14 1.326
C3: H7 1.089, H10 1.085, N12 1.448, H13 1.087
F4: C2 1.343
S5: C6 1.652
C6: S5 1.652, N8 1.396, N12 1.336
N8: C2 1.401, C6 1.396, H9 1.007
N12: C3 1.448, C6 1.336, H11 1.004
F14: C2 1.326

Double bond: S5=C6

SMILES: CNC(=S)NC(F)(F)F

Atoms in the order of the SMILES: C3, N12, C6, S5, N8, C2, F14, F4, F1

---

atom x y z
H1 0.649 2.269 1.579
H2 -1.113 -0.007 1.382
N3 0.817 -3.453 -0.067
H4 0.538 -0.048 -1.227
C5 1.183 -2.394 0.242
S6 1.725 -0.856 0.687
H7 -2.857 -0.899 -0.068
C8 -1.874 -0.679 -0.456
H9 -1.690 -0.884 -1.502
C10 0.452 0.150 -0.157
H11 -0.046 2.775 -0.683
H12 2.269 2.236 -0.212
Si13 0.866 1.974 0.151
C14 -0.919 -0.182 0.330

Bonds of each atom but hydrogen, with their lengths:
N3: C5 1.162
C5: N3 1.162, S6 1.690
S6: C5 1.690, C10 1.829
C8: H7 1.079, H9 1.082, C14 1.333
C10: H4 1.092, S6 1.829, Si13 1.896, C14 1.492
Si13: H1 1.474, C10 1.896, H11 1.473, H12 1.473
C14: H2 1.084, C8 1.333, C10 1.492

Double bond: C8=C14
Triple bond: N3#C5

SMILES: C=C[C@@H]([SiH3])SC#N

Atoms in the order of the SMILES: C8, C14, C10, Si13, S6, C5, N3